Distorted molecules: computed positions (Å) and forces (eV/Å, ±0.009); atoms in the order of the SMILES, hydrogens last

# C[Si](C)(C)[C@@H]1C[C@H]1/C=C\c1ccco1

Energy above the relaxed shape: 1.71 eV

Positions:
C1 2.59 0.01 -1.17
Si2 1.69 -1.44 -0.39
C3 2.54 -3.03 -0.87
C4 1.67 -1.25 1.46
C5 -0.07 -1.46 -1.00
C6 -0.49 -0.82 -2.30
C7 -0.84 -0.14 -1.01
C8 -2.24 -0.17 -0.55
C9 -2.85 0.67 0.30
C10 -2.32 1.81 1.01
C11 -2.72 2.68 1.81
C12 -1.93 3.60 2.29
C13 -0.79 3.23 1.67
O14 -1.00 2.14 0.88
H15 2.11 0.96 -0.93
H16 3.61 0.05 -0.79
H17 2.64 -0.08 -2.25
H18 2.04 -3.89 -0.42
H19 3.58 -3.04 -0.53
H20 2.53 -3.18 -1.95
H21 1.14 -2.08 1.94
H22 2.68 -1.23 1.87
H23 1.17 -0.33 1.75
H24 -0.68 -2.31 -0.70
H25 0.26 -0.35 -2.92
H26 -1.30 -1.29 -2.84
H27 -0.28 0.75 -0.76
H28 -2.84 -0.98 -0.95
H29 -3.90 0.49 0.52
H30 -3.97 2.65 2.15
H31 -2.05 4.43 2.97
H32 0.21 3.62 1.67

Forces:
C1 0.01 -0.01 -0.01
Si2 0.00 0.01 0.00
C3 0.01 0.00 0.00
C4 0.02 0.01 -0.02
C5 -0.02 0.01 -0.01
C6 -0.01 -0.01 0.03
C7 0.02 -0.01 -0.01
C8 0.04 0.11 0.06
C9 -0.28 0.02 0.11
C10 3.49 -3.67 -3.89
C11 -14.45 0.79 4.90
C12 4.30 2.79 0.89
C13 1.43 0.12 -0.32
O14 2.08 -0.01 -0.62
H15 -0.01 0.01 0.00
H16 0.00 0.00 0.01
H17 0.00 0.00 0.01
H18 -0.01 -0.01 0.00
H19 0.01 0.00 0.00
H20 0.00 0.00 -0.01
H21 -0.01 -0.02 0.01
H22 -0.01 0.00 0.00
H23 0.00 0.01 0.00
H24 0.01 0.00 0.00
H25 0.01 0.00 -0.01
H26 0.00 0.00 -0.01
H27 0.00 0.01 0.01
H28 -0.02 0.00 0.01
H29 0.00 0.00 0.01
H30 3.60 0.08 -1.01
H31 -0.27 -0.19 -0.06
H32 0.08 -0.06 -0.07

# CP(C)C/C(O)=N\O

Energy above the relaxed shape: 0.25 eV

Positions:
C1 -1.79 0.52 -0.13
P2 -1.07 -1.07 -0.54
C3 -0.69 -1.69 1.14
C4 0.68 -0.55 -1.06
C5 1.39 0.35 -0.16
O6 2.09 -0.28 0.84
N7 1.41 1.59 -0.18
O8 0.68 2.17 -1.23
H9 -1.16 1.11 0.54
H10 -1.93 1.14 -1.01
H11 -2.76 0.38 0.31
H12 -0.24 -0.95 1.81
H13 -1.64 -1.98 1.58
H14 -0.09 -2.57 1.10
H15 1.25 -1.48 -1.24
H16 0.58 -0.09 -2.02
H17 2.52 0.36 1.34
H18 0.89 3.09 -1.22

Forces:
C1 0.43 1.31 -0.10
P2 1.16 -0.72 -0.32
C3 -0.73 0.90 0.31
C4 -0.49 -1.32 -0.10
C5 0.12 -2.26 0.34
O6 -1.31 -1.40 -1.64
N7 0.61 3.13 0.53
O8 -0.56 -1.26 -0.49
H9 -0.09 -0.13 0.19
H10 0.00 -0.20 -0.21
H11 -0.63 -0.18 0.44
H12 0.02 -0.21 -0.32
H13 -0.17 -0.10 0.12
H14 0.58 -0.61 -0.08
H15 -0.23 0.33 0.35
H16 -0.16 0.52 -0.67
H17 1.04 1.71 1.24
H18 0.43 0.50 0.43

# SCCOc1ccccc1

Energy above the relaxed shape: 0.86 eV

Positions:
S1 -0.89 -0.83 3.75
C2 -2.02 -0.77 2.34
C3 -1.32 -0.89 1.00
O4 -0.44 0.28 0.71
C5 0.24 0.35 -0.28
C6 1.02 1.50 -0.40
C7 1.83 1.68 -1.50
C8 1.87 0.72 -2.51
C9 1.09 -0.42 -2.39
C10 0.27 -0.61 -1.28
H11 -0.14 0.20 3.37
H12 -2.70 -1.61 2.47
H13 -2.61 0.15 2.37
H14 -0.70 -1.79 0.99
H15 -2.06 -0.95 0.20
H16 0.97 2.24 0.39
H17 2.43 2.58 -1.58
H18 2.50 0.86 -3.38
H19 1.11 -1.17 -3.17
H20 -0.33 -1.51 -1.22

Forces:
S1 0.02 -0.01 0.04
C2 0.43 0.67 -0.11
C3 0.88 0.46 -0.98
O4 -7.07 -1.71 9.59
C5 4.61 0.15 -7.14
C6 0.62 0.37 -0.63
C7 -0.05 0.00 0.09
C8 0.06 -0.02 -0.14
C9 -0.01 -0.03 0.00
C10 0.37 -0.07 -0.65
H11 0.01 0.02 -0.01
H12 0.06 -0.01 -0.15
H13 -0.03 -0.02 0.05
H14 0.00 0.09 -0.02
H15 0.11 0.07 0.03
H16 -0.02 0.00 0.03
H17 0.02 0.02 -0.01
H18 -0.01 0.00 0.02
H19 0.02 0.00 -0.03
H20 0.00 0.01 0.01

# CC(C)(C)[C@@H]1C(=O)OC[C@H]1Br

Energy above the relaxed shape: 0.40 eV

Positions:
C1 1.34 0.98 -1.55
C2 0.09 0.31 -0.89
C3 -0.03 -1.11 -1.47
C4 -1.16 1.12 -1.24
C5 0.28 0.24 0.64
C6 1.34 -0.72 1.09
O7 2.47 -0.90 0.59
O8 0.94 -1.43 2.16
C9 -0.31 -0.88 2.69
C10 -0.92 -0.20 1.46
Br11 -2.12 1.18 2.06
H12 2.20 0.46 -1.31
H13 1.16 1.03 -2.59
H14 1.43 1.99 -1.15
H15 -0.21 -1.07 -2.54
H16 0.87 -1.74 -1.30
H17 -0.94 -1.65 -1.05
H18 -1.22 1.18 -2.29
H19 -1.09 2.14 -0.83
H20 -2.08 0.59 -0.87
H21 0.57 1.23 0.94
H22 -0.89 -1.72 3.09
H23 -0.11 -0.19 3.50
H24 -1.57 -0.93 0.91

Forces:
C1 -2.34 0.57 1.41
C2 0.68 -0.60 -0.47
C3 -1.03 -0.76 0.53
C4 -0.01 -0.45 1.53
C5 -0.64 0.22 -0.64
C6 3.79 -0.57 -1.40
O7 -3.28 0.43 1.42
O8 -0.44 0.16 0.69
C9 0.13 -0.74 -0.45
C10 -0.98 -1.18 -0.04
Br11 -0.11 0.26 0.03
H12 1.60 -1.03 0.23
H13 0.04 0.07 -1.22
H14 0.09 0.36 -0.06
H15 0.09 0.10 -0.18
H16 -0.48 0.47 0.02
H17 1.14 0.54 -0.35
H18 -0.17 0.11 -1.23
H19 -0.24 -0.41 -0.06
H20 0.60 0.64 -0.25
H21 0.29 0.52 0.46
H22 0.15 0.32 -0.33
H23 0.28 0.13 -0.13
H24 0.83 0.82 0.51